Computed positions (Å) and forces (kJ/mol/Å, ±0.9), distorted molecules. Atoms in the order of the SMILES, hydrogens last

**C[Si](C)(C)[C@@H]1C[C@H]1/C=C\OC(F)(F)F**

Energy above the relaxed shape: 563.6 kJ/mol

| atom | x (Å) | y (Å) | z (Å) | Fx (kJ/mol/Å) | Fy (kJ/mol/Å) | Fz (kJ/mol/Å) |
| --- | --- | --- | --- | --- | --- | --- |
| C1 | -2.290 | 1.017 | 0.686 | -489.7 | 660.0 | -347.3 |
| Si2 | -0.811 | 1.796 | 0.039 | 0.3 | 46.6 | -240.2 |
| C3 | 0.347 | 2.105 | 1.334 | 272.5 | 489.1 | 12.7 |
| C4 | -1.253 | 3.386 | -0.912 | 176.3 | 29.1 | -99.6 |
| C5 | 0.057 | 0.639 | -1.088 | -59.6 | -136.3 | -222.8 |
| C6 | -0.760 | -0.502 | -1.911 | -591.7 | 211.8 | -429.5 |
| C7 | -0.006 | -0.829 | -0.881 | 508.4 | -511.1 | 892.6 |
| C8 | 1.288 | -1.708 | -1.096 | -672.6 | 1081.4 | -803.3 |
| C9 | 1.776 | -2.497 | -0.377 | 283.5 | -800.5 | 911.9 |
| O10 | 1.131 | -2.954 | 0.842 | 103.2 | 201.2 | 124.9 |
| C11 | 1.944 | -3.318 | 1.877 | 159.6 | -588.1 | -259.6 |
| F12 | 3.120 | -2.782 | 2.240 | -201.7 | 254.1 | 42.8 |
| F13 | 2.564 | -4.554 | 1.465 | -60.8 | 1.9 | -87.5 |
| F14 | 1.190 | -3.806 | 2.830 | -25.1 | 201.4 | 107.5 |
| H15 | -2.766 | 1.743 | 1.476 | 83.3 | -61.8 | -140.6 |
| H16 | -2.313 | 0.231 | 1.220 | 21.8 | -602.8 | 301.3 |
| H17 | -3.221 | 1.020 | -0.187 | 258.0 | -30.7 | 229.9 |
| H18 | -0.109 | 2.880 | 2.032 | 71.3 | -72.0 | -60.1 |
| H19 | 1.413 | 2.608 | 0.905 | -282.8 | -111.7 | 97.3 |
| H20 | 0.672 | 1.326 | 1.910 | 57.7 | -217.9 | 138.3 |
| H21 | -0.298 | 3.827 | -1.392 | -98.4 | -77.3 | 88.2 |
| H22 | -1.566 | 4.197 | -0.219 | -53.5 | -51.6 | -76.4 |
| H23 | -1.837 | 3.168 | -1.855 | -11.9 | 45.6 | 142.0 |
| H24 | 0.930 | 0.852 | -1.693 | 2.6 | 60.0 | 14.7 |
| H25 | -0.642 | -0.741 | -2.980 | 81.5 | 23.9 | 68.2 |
| H26 | -1.856 | -0.631 | -1.700 | 90.4 | 72.9 | -24.4 |
| H27 | -0.476 | -1.189 | 0.257 | 87.3 | 92.6 | -341.8 |
| H28 | 1.758 | -1.424 | -2.047 | 6.2 | -46.8 | 38.5 |
| H29 | 2.560 | -3.105 | -0.521 | 283.6 | -163.2 | -77.9 |

**O=C(CCl)C(=O)c1ccco1**

Energy above the relaxed shape: 263.0 kJ/mol

| atom | x (Å) | y (Å) | z (Å) | Fx (kJ/mol/Å) | Fy (kJ/mol/Å) | Fz (kJ/mol/Å) |
| --- | --- | --- | --- | --- | --- | --- |
| O1 | 1.888 | -0.645 | 0.509 | -286.0 | 362.6 | 300.1 |
| C2 | 1.144 | 0.178 | 1.237 | 603.8 | -525.1 | -264.0 |
| C3 | 1.566 | 0.512 | 2.653 | -169.3 | -1124.5 | -5.5 |
| Cl4 | 3.108 | -0.098 | 3.127 | 35.5 | 37.3 | -8.2 |
| C5 | -0.175 | 0.469 | 0.730 | 193.7 | -260.5 | -392.4 |
| O6 | -0.940 | 0.845 | 1.497 | -474.6 | 290.8 | 422.5 |
| C7 | -0.576 | -0.042 | -0.598 | -165.7 | 80.8 | -73.5 |
| C8 | -0.039 | -0.752 | -1.637 | -9.4 | 130.6 | 94.2 |
| C9 | -1.043 | -0.695 | -2.620 | 118.5 | -143.8 | -313.3 |
| C10 | -2.125 | -0.041 | -2.231 | -11.0 | 80.7 | 210.0 |
| O11 | -1.896 | 0.374 | -0.963 | 104.2 | 2.9 | 126.8 |
| H12 | 0.711 | -0.020 | 3.424 | 211.2 | 111.9 | -219.7 |
| H13 | 1.339 | 1.378 | 2.759 | -145.0 | 1056.2 | 185.8 |
| H14 | 0.999 | -1.045 | -1.652 | -30.6 | -34.4 | -24.9 |
| H15 | -0.925 | -0.995 | -3.640 | 11.3 | -51.4 | -21.6 |
| H16 | -3.079 | 0.241 | -2.639 | 13.5 | -14.1 | -16.4 |